**Geometry and vibrations (calculated, isolated molecules, Å, at the energy minimum)**

OB(O)[C@H]1C[C@@H](Oc2nccc(C(F)(F)F)n2)C1, C9H10BF3N2O3:

28
OB(O)[C@H]1C[C@@H](Oc2nccc(C(F)(F)F)n2)C1 C9H10BF3N2O3
O -0.658 3.068 0.021
B -0.277 3.043 -1.281
O -0.896 3.963 -2.079
C 0.786 2.016 -1.858
C 2.023 1.737 -0.950
C 1.389 0.418 -0.501
O 0.752 0.656 0.770
C 0.026 -0.342 1.280
N -0.612 -0.018 2.408
C -1.341 -0.983 2.948
C -1.447 -2.258 2.390
C -0.736 -2.454 1.227
C -0.743 -3.777 0.494
F -1.502 -4.675 1.125
F -1.220 -3.637 -0.741
F 0.487 -4.278 0.402
N 0.007 -1.508 0.651
C 0.394 0.512 -1.667
H -0.226 2.398 0.559
H -0.595 3.924 -2.985
H 1.051 2.263 -2.886
H 2.927 1.558 -1.528
H 2.242 2.443 -0.151
H 2.009 -0.471 -0.421
H -1.864 -0.733 3.862
H -2.044 -3.034 2.838
H 0.710 -0.110 -2.502
H -0.641 0.278 -1.426

Frequencies (harmonic, cm-1): 26, 27, 41, 64, 78, 115, 130, 174, 196, 204, 226, 312, 328, 336, 353, 379, 428, 472, 500, 511, 534, 543, 588, 656, 674, 676, 700, 720, 735, 768, 790, 814, 837, 864, 877, 942, 959, 988, 1004, 1008, 1011, 1020, 1048, 1071, 1093, 1106, 1113, 1167, 1190, 1200, 1212, 1223, 1252, 1259, 1270, 1284, 1289, 1344, 1371, 1382, 1399, 1446, 1463, 1470, 1493, 1497, 1625, 1640, 3060, 3071, 3076, 3121, 3132, 3135, 3187, 3248, 3799, 3909
Zero-point energy: 127.6 kcal/mol
Entropy at 298.15 K (vibrations below 60 cm^-1 counted as 60): 533.6 J/(mol K)
Rotational constants (GHz): 0.814, 0.218, 0.198

OB(O)[C@H]1C[C@H](Oc2nccc(C(F)(F)F)n2)C1, C9H10BF3N2O3:

28
OB(O)[C@H]1C[C@H](Oc2nccc(C(F)(F)F)n2)C1 C9H10BF3N2O3
O -0.331 -5.072 0.604
B 0.489 -3.992 0.788
O 1.627 -4.185 1.512
C 0.226 -2.566 0.191
C 0.682 -1.319 1.005
C 1.226 -0.698 -0.288
O 0.229 0.091 -0.956
C -0.002 1.307 -0.472
N 0.740 1.755 0.542
C 0.461 2.987 0.965
C -0.539 3.768 0.406
C -1.235 3.177 -0.637
C -2.357 3.899 -1.353
F -2.062 4.092 -2.636
F -2.584 5.098 -0.805
F -3.491 3.207 -1.292
N -0.987 1.958 -1.091
C 1.202 -2.085 -0.932
H -1.112 -4.865 0.090
H 1.714 -5.095 1.804
H -0.802 -2.431 -0.149
H 1.493 -1.566 1.688
H -0.079 -0.750 1.533
H 2.159 -0.142 -0.249
H 1.063 3.356 1.785
H -0.760 4.762 0.758
H 2.177 -2.564 -0.849
H 0.853 -2.127 -1.961

Frequencies (harmonic, cm-1): 14, 22, 24, 51, 69, 109, 129, 144, 159, 200, 219, 287, 327, 337, 365, 380, 427, 469, 498, 516, 534, 543, 585, 599, 639, 665, 677, 687, 735, 779, 812, 815, 855, 858, 866, 928, 945, 987, 994, 1007, 1009, 1020, 1027, 1046, 1100, 1107, 1120, 1164, 1207, 1216, 1224, 1238, 1243, 1259, 1267, 1280, 1299, 1349, 1370, 1373, 1416, 1430, 1466, 1470, 1491, 1495, 1622, 1636, 3062, 3073, 3077, 3117, 3140, 3142, 3184, 3248, 3857, 3893
Zero-point energy: 127.2 kcal/mol
Entropy at 298.15 K (vibrations below 60 cm^-1 counted as 60): 542.0 J/(mol K)
Rotational constants (GHz): 1.079, 0.154, 0.145

OB(O)[C@@H]1C[C@@]2(C(F)(F)F)CNC[C@H]2[C@@H]2[C@@H](C[C@H]2C(F)F)S1, C12H17BF5NO2S:

39
OB(O)[C@@H]1C[C@@]2(C(F)(F)F)CNC[C@H]2[C@@H]2[C@@H](C[C@H]2C(F)F)S1 C12H17BF5NO2S
O -0.003 -2.900 3.360
B -0.901 -2.483 2.424
O -2.229 -2.627 2.661
C -0.322 -1.850 1.084
C 0.699 -0.754 1.413
C 1.563 -0.197 0.267
C 2.592 0.729 0.899
F 2.013 1.735 1.572
F 3.379 0.077 1.766
F 3.406 1.291 -0.005
C 2.282 -1.309 -0.506
N 1.296 -1.683 -1.511
C 0.718 -0.441 -2.026
C 0.785 0.561 -0.848
C -0.512 1.223 -0.393
C -1.691 0.431 0.246
C -2.677 1.154 -0.700
C -1.480 1.727 -1.491
C -1.478 3.203 -1.750
F -1.672 3.897 -0.594
F -0.261 3.581 -2.233
S -1.680 -1.340 -0.036
H -0.436 -3.281 4.126
H -2.731 -2.284 1.909
H 0.189 -2.635 0.522
H 1.373 -1.187 2.153
H 0.202 0.078 1.913
H 3.215 -0.921 -0.934
H 2.527 -2.155 0.136
H 1.707 -2.237 -2.248
H 1.289 -0.034 -2.868
H -0.299 -0.630 -2.362
H 1.416 1.387 -1.179
H -0.257 2.048 0.275
H -1.849 0.636 1.303
H -3.247 1.921 -0.181
H -3.356 0.515 -1.260
H -1.334 1.222 -2.445
H -2.237 3.531 -2.460

Frequencies (harmonic, cm-1): 17, 48, 55, 66, 73, 75, 100, 114, 154, 168, 183, 188, 208, 228, 257, 271, 281, 308, 310, 347, 363, 373, 419, 450, 471, 486, 498, 530, 555, 572, 586, 588, 624, 638, 661, 690, 702, 717, 733, 755, 782, 820, 841, 871, 906, 924, 945, 972, 980, 1001, 1010, 1026, 1030, 1046, 1055, 1067, 1078, 1092, 1105, 1111, 1126, 1147, 1163, 1171, 1184, 1195, 1206, 1211, 1218, 1250, 1255, 1262, 1270, 1273, 1281, 1291, 1295, 1332, 1340, 1344, 1363, 1377, 1385, 1388, 1396, 1413, 1425, 1428, 1438, 1457, 1487, 1500, 1517, 1532, 2989, 2992, 3051, 3058, 3063, 3071, 3076, 3078, 3082, 3087, 3096, 3100, 3101, 3139, 3551, 3717, 3854
Zero-point energy: 190.9 kcal/mol
Entropy at 298.15 K (vibrations below 60 cm^-1 counted as 60): 614.5 J/(mol K)
Rotational constants (GHz): 0.312, 0.231, 0.170